Enthalpies of homolysis, computed (isolated molecules, 298.15 K, from a machine-learned potential, ±1.9 kJ/mol):

O=Cc1ccnc(F)c1

| bond | radicals formed | enthalpy of homolysis (kJ/mol) |
| --- | --- | --- |
| C-C | [CH]=O (formyl radical) + Fc1c[c]ccn1 | 404.4 |
| C-F | O=Cc1c[c]ncc1 + [F] (fluorine atom) | 527.2 |
| C-H | O=[C]c1ccnc(F)c1 + [H] (hydrogen atom) | 383.4 |
| C-H | O=Cc1[c]cnc(F)c1 + [H] (hydrogen atom) | 483.3 |
| C-H | O=Cc1c[c]nc(F)c1 + [H] (hydrogen atom) | 456.9 |
| C-H | O=Cc1[c]c(F)ncc1 + [H] (hydrogen atom) | 483.8 |

CCSC

| bond | radicals formed | enthalpy of homolysis (kJ/mol) |
| --- | --- | --- |
| C-C | [CH3] (methyl radical) + [CH2]SC | 342.5 |
| C-S | [CH2]C (ethyl radical) + C[S] | 302.1 |
| C-S | CC[S] + [CH3] (methyl radical) | 306.2 |
| C-H | [CH2]CSC + [H] (hydrogen atom) | 420.2 |
| C-H | C[CH]SC + [H] (hydrogen atom) | 387.2 |
| C-H | [CH2]SCC + [H] (hydrogen atom) | 390.1 |

NCc1nc(O)cs1

| bond | radicals formed | enthalpy of homolysis (kJ/mol) |
| --- | --- | --- |
| C-N | [NH2] (amino radical) + [CH2]c1nc(O)cs1 | 292.6 |
| C-C | [CH2]N + Oc1cs[c]n1 | 407.0 |
| C-O | NCc1n[c]cs1 + [OH] (hydroxyl radical) | 480.6 |
| N-H | [NH]Cc1nc(O)cs1 + [H] (hydrogen atom) | 416.6 |
| C-H | N[CH]c1nc(O)cs1 + [H] (hydrogen atom) | 315.0 |
| O-H | NCc1nc([O])cs1 + [H] (hydrogen atom) | 345.1 |
| C-H | NCc1nc(O)[c]s1 + [H] (hydrogen atom) | 502.6 |